Computed heats of reaction (isolated molecules, 298.15 K, ±0.02 to 0.05 eV):

reaction: ΔH (eV) | Gibbs energy of reaction (eV)
CN(C)c1c[nH]c(C2CC2)n1 + chlorine, ClCl = CN(C)c1c[nH]c(C2(Cl)CC2)n1 + hydrogen chloride, Cl: -1.280 | -1.237
CN(C)c1c[nH]c(C2CC2)n1 + nitric acid, O[N+](=O)[O-] = CN(C)c1nc(C2CC2)[nH]c1[N+](=O)[O-] + water, O: -1.295 | -1.224
CN(C)c1c[nH]c(C2CC2)n1 + hydrogen, [H][H] = CC(C)c1nc(N(C)C)c[nH]1: -1.578 | -1.235
CN(C)c1c[nH]c(C2CC2)n1 + hydrogen, [H][H] = CCCc1nc(N(C)C)c[nH]1: -1.517 | -1.190
NCCNC(=O)CC1CC1 + methane, C = ethylamine, CCN + CNC(=O)CC1CC1: 0.272 | 0.145
NCCNC(=O)CC1CC1 + hydrogen, [H][H] = CC(C)CC(=O)NCCN: -1.645 | -1.297
NCCNC(=O)CC1CC1 + chlorine, ClCl = NCCNC(=O)C(Cl)C1CC1 + hydrogen chloride, Cl: -1.276 | -1.246
NCCNC(=O)CC1CC1 + water, O = NCCN + carboxymethylcyclopropane, O=C(O)CC1CC1: 0.330 | 0.266
COc1ccc(CCC(Cl)c2ccncc2)cc1 + chlorine, ClCl = COc1ccc(CCC(Cl)(Cl)c2ccncc2)cc1 + hydrogen chloride, Cl: -1.120 | -1.038
COc1ccc(CCC(Cl)c2ccncc2)cc1 + methane, C = COc1ccc(CCCCl)cc1 + Cc1ccncc1: 0.164 | 0.005
COc1ccc(CCC(Cl)c2ccncc2)cc1 + methane, C = CCCc1ccc(OC)cc1 + ClCc1ccncc1: 0.338 | 0.172
COc1ccc(CCC(Cl)c2ccncc2)cc1 + water, O = COc1ccc(CCC(O)c2ccncc2)cc1 + hydrogen chloride, Cl: 0.222 | 0.243
CC(C)(C)c1ncccc1CN + chlorine, ClCl = CC(C)(C)c1nc(Cl)ccc1CN + hydrogen chloride, Cl: -1.362 | -1.339
CC(C)(C)c1ncccc1CN + nitric acid, O[N+](=O)[O-] = CC(C)(C)c1nc([N+](=O)[O-])ccc1CN + water, O: -1.313 | -1.262
CC(C)(C)c1ncccc1CN + chlorine, ClCl = CC(C)(C)c1ncccc1C(N)Cl + hydrogen chloride, Cl: -1.480 | -1.455
CC(C)(C)c1ncccc1CN + nitric acid, O[N+](=O)[O-] = CC(C)(C)c1ncc([N+](=O)[O-])cc1CN + water, O: -1.264 | -1.206
NC(Cl)CCC1CCC1 + hydrogen, [H][H] = CCC(C)CCC(N)Cl: -1.492 | -1.168
NC(Cl)CCC1CCC1 + hydrogen, [H][H] = CCCCCCC(N)Cl: -1.437 | -1.129
NC(Cl)CCC1CCC1 + water, O = NC(O)CCC1CCC1 + hydrogen chloride, Cl: 0.216 | 0.219
NC(Cl)CCC1CCC1 + chlorine, ClCl = NC(Cl)CCC1CC(Cl)C1 + hydrogen chloride, Cl: -1.377 | -1.352
CNC1(S(=O)(=O)C2CCCc3nccnc32)CCCCN1 + chlorine, ClCl = CNC1(S(=O)(=O)C2c3nccnc3CCC2Cl)CCCCN1 + hydrogen chloride, Cl: -1.222 | -1.200
CNC1(S(=O)(=O)C2CCCc3nccnc32)CCCCN1 + chlorine, ClCl = CNC1(S(=O)(=O)C2CCCc3nccnc32)NCCCC1Cl + hydrogen chloride, Cl: -1.130 | -1.116
CNC1(S(=O)(=O)C2CCCc3nccnc32)CCCCN1 + nitric acid, O[N+](=O)[O-] = CNC1(S(=O)(=O)C2CCCc3nc([N+](=O)[O-])cnc32)CCCCN1 + water, O: -1.222 | -1.164
CS(=O)C(O)=CC(=O)COc1ccccc1 + methylamine, CN = CN=C(C=C(O)S(C)=O)COc1ccccc1 + water, O: -0.091 | -0.046
CS(=O)C(O)=CC(=O)COc1ccccc1 + bromine, BrBr = CS(=O)C(O)(Br)C(Br)C(=O)COc1ccccc1: -0.580 | -0.075
CS(=O)C(O)=CC(=O)COc1ccccc1 + methane, C = C=C(O)S(C)=O + CC(=O)COc1ccccc1: 0.448 | 0.272
CS(=O)C(O)=CC(=O)COc1ccccc1 + water, O = CS(=O)C(O)(O)CC(=O)COc1ccccc1: -0.424 | 0.069
C1CC2COCC12 + hydrogen, [H][H] = CC1COCC1C: -1.468 | -1.145
C1CC2COCC12 + chlorine, ClCl = ClC1OCC2CCC21 + hydrogen chloride, Cl: -1.528 | -1.504
C1CC2COCC12 + chlorine, ClCl = ClC1CC2COCC12 + hydrogen chloride, Cl: -1.374 | -1.337
C1CC2COCC12 + hydrogen, [H][H] = CCC1CCOC1: -1.370 | -1.077